Calculated conformers (isolated molecules, atoms numbered as in the SMILES, hydrogens last, ±0.1 kcal/mol)

CC(=O)OC/N=C\CC1CC1:

conformer: shape, energy above the lowest (kcal/mol)
1: C1-C2-O4-C5 -175°; C2-O4-C5-N6 80°; O4-C5-N6-C7 -127°; N6-C7-C8-C9 145°; C7-C8-C9-C10 -82°, 0.00
2: C1-C2-O4-C5 174°; C2-O4-C5-N6 -79°; O4-C5-N6-C7 170°; N6-C7-C8-C9 174°; C7-C8-C9-C10 152°, 0.60
3: C1-C2-O4-C5 -174°; C2-O4-C5-N6 80°; O4-C5-N6-C7 -172°; N6-C7-C8-C9 -178°; C7-C8-C9-C10 150°, 0.71
4: C1-C2-O4-C5 176°; C2-O4-C5-N6 -80°; O4-C5-N6-C7 128°; N6-C7-C8-C9 98°; C7-C8-C9-C10 -87°, 1.05
5: C1-C2-O4-C5 -180°; C2-O4-C5-N6 178°; O4-C5-N6-C7 -178°; N6-C7-C8-C9 114°; C7-C8-C9-C10 -86°, 1.82

C#CCNC:

1: C2-C3-N4-C5 61°, 0.00
2: C2-C3-N4-C5 -174°, 1.19
3: C2-C3-N4-C5 70°, 1.43